Reaction thermochemistry (calculated, gas phase, 298.15 K, machine-learned potential, ±3 kJ/mol)

{"reaction": "O=C(Cl)Cc1ccco1 + hydrogen bromide, Br = O=C(Br)Cc1ccco1 + hydrogen chloride, Cl", "heat_of_reaction_kj_per_mol": -5}